**Tautomeric equilibria, calculated (isolated molecules, 298.15 K, machine-learned potential, ±2 kJ/mol)**

{"tautomer_a": "CC(=O)OC(O)C=CC=O", "tautomer_b": "C=C(O)OC(O)C=CC=O", "delta_h_a_to_b_kj_per_mol": 117, "delta_g_a_to_b_kj_per_mol": 118}
{"tautomer_a": "CC(C)(C)C(O)C=CC(=O)CC(=O)O", "tautomer_b": "CC(C)(C)C(O)C=CC(O)=CC(=O)O", "delta_h_a_to_b_kj_per_mol": -15, "delta_g_a_to_b_kj_per_mol": -12}
{"tautomer_a": "CC(C)(C)C(O)C=CC(=O)CC(=O)O", "tautomer_b": "CC(C)(C)C(O)C=CC(=O)C=C(O)O", "delta_h_a_to_b_kj_per_mol": 20, "delta_g_a_to_b_kj_per_mol": 27}
{"tautomer_a": "CC(C)C(=O)C=CC(O)B(O)O", "tautomer_b": "CC(C)=C(O)C=CC(O)B(O)O", "delta_h_a_to_b_kj_per_mol": 49, "delta_g_a_to_b_kj_per_mol": 42}
{"tautomer_a": "CCC(=O)C=CC(O)C=O", "tautomer_b": "C=CC(O)=CC=C(O)CO", "delta_h_a_to_b_kj_per_mol": 52, "delta_g_a_to_b_kj_per_mol": 50}
{"tautomer_a": "CCC(=O)C=CC(O)C=O", "tautomer_b": "C=CC(O)=CCC(=O)CO", "delta_h_a_to_b_kj_per_mol": 15, "delta_g_a_to_b_kj_per_mol": 18}
{"tautomer_a": "CCC(=O)C=CC(O)C=O", "tautomer_b": "CC=C(O)CCC(=O)C=O", "delta_h_a_to_b_kj_per_mol": 4, "delta_g_a_to_b_kj_per_mol": 3}
{"tautomer_a": "CCC(=O)C=CC(O)C=O", "tautomer_b": "CCC(=O)C=CC(=O)CO", "delta_h_a_to_b_kj_per_mol": -16, "delta_g_a_to_b_kj_per_mol": -19}
{"tautomer_a": "CCC(O)C=CC(=O)C(C)=O", "tautomer_b": "C=C(O)C(=O)C=CC(O)CC", "delta_h_a_to_b_kj_per_mol": 18, "delta_g_a_to_b_kj_per_mol": 24}
{"tautomer_a": "CCC(O)C=CC(=O)NC(C)=O", "tautomer_b": "CCC(O)C=CC(O)=NC(C)=O", "delta_h_a_to_b_kj_per_mol": 31, "delta_g_a_to_b_kj_per_mol": 32}
{"tautomer_a": "CCC(O)C=CC(=O)NC(C)=O", "tautomer_b": "C=C(O)NC(=O)C=CC(O)CC", "delta_h_a_to_b_kj_per_mol": 70, "delta_g_a_to_b_kj_per_mol": 72}
{"tautomer_a": "CCC(O)C=CC(=O)NC(C)=O", "tautomer_b": "C=C(O)N=C(O)C=CC(O)CC", "delta_h_a_to_b_kj_per_mol": 123, "delta_g_a_to_b_kj_per_mol": 125}
{"tautomer_a": "CCC(O)C=CC(=O)NC(C)=O", "tautomer_b": "CCC(O)C=CC(=O)N=C(C)O", "delta_h_a_to_b_kj_per_mol": 31, "delta_g_a_to_b_kj_per_mol": 31}